Geometry (computed, gas phase, Å, at the energy minimum)

**C=C(C)[SiH2]OCc1ccco1, C8H12O2Si**

23
C8H12O2Si
C -2.40 -1.24 -0.04
C -1.35 -0.97 0.74
C -0.18 -1.90 0.84
Si -1.37 0.58 1.77
O -0.02 1.50 1.59
C 0.33 2.13 0.36
C 1.03 1.21 -0.56
C 0.68 0.63 -1.74
C 1.78 -0.19 -2.14
C 2.72 -0.05 -1.17
O 2.28 0.80 -0.20
H -3.24 -0.56 -0.12
H -2.45 -2.15 -0.63
H 0.74 -1.42 0.49
H -0.34 -2.80 0.24
H 0.00 -2.21 1.87
H -2.57 1.36 1.36
H -1.40 0.26 3.20
H -0.55 2.52 -0.15
H 0.98 2.96 0.62
H -0.26 0.77 -2.26
H 1.87 -0.79 -3.03
H 3.70 -0.46 -1.03

Rotational constants (GHz): 1.428, 0.751, 0.605

**C=CCCO[SiH2]C=O, C5H10O2Si**

18
C5H10O2Si
C -2.45 -0.67 1.79
C -1.38 -1.36 1.41
C -0.65 -1.14 0.12
C 0.74 -0.59 0.37
O 1.45 -0.49 -0.87
Si 2.06 0.91 -1.42
C 0.67 2.21 -1.66
O -0.48 1.98 -1.33
H -2.94 -0.85 2.73
H -2.88 0.10 1.15
H -0.98 -2.12 2.07
H -1.20 -0.43 -0.51
H -0.55 -2.08 -0.43
H 0.67 0.38 0.86
H 1.31 -1.26 1.02
H 3.02 1.54 -0.49
H 2.70 0.65 -2.72
H 0.91 3.20 -2.09

Rotational constants (GHz): 2.895, 0.907, 0.728

**C=CCCO[SiH2]Cc1ccccc1, C11H16OSi**

29
C11H16OSi
C 2.86 1.13 -1.76
C 3.04 0.52 -0.59
C 2.20 0.75 0.62
C 1.42 -0.50 0.99
O 0.70 -0.26 2.20
Si -0.68 -1.06 2.58
C -2.18 -0.31 1.75
C -1.92 -0.13 0.28
C -2.05 -1.20 -0.61
C -1.74 -1.06 -1.95
C -1.28 0.16 -2.44
C -1.16 1.24 -1.57
C -1.48 1.09 -0.22
H 3.49 0.92 -2.61
H 2.07 1.86 -1.89
H 3.84 -0.21 -0.50
H 2.82 1.02 1.48
H 1.50 1.56 0.45
H 2.10 -1.34 1.15
H 0.74 -0.76 0.17
H -0.82 -0.98 4.05
H -0.57 -2.48 2.15
H -2.40 0.65 2.21
H -3.03 -0.96 1.92
H -2.40 -2.16 -0.24
H -1.84 -1.90 -2.62
H -1.04 0.28 -3.49
H -0.81 2.20 -1.94
H -1.37 1.93 0.45

Rotational constants (GHz): 0.744, 0.647, 0.400

**C=CCCO[SiH2]OC(C)=O, C6H12O3Si**

22
C6H12O3Si
C 0.47 3.21 -1.01
C -0.56 2.49 -1.44
C -0.63 0.99 -1.35
C -1.65 0.56 -0.31
O -1.80 -0.86 -0.32
Si -1.39 -1.87 0.87
O 0.21 -2.38 0.81
C 1.18 -1.50 1.08
C 2.54 -2.12 1.09
O 0.95 -0.33 1.26
H 1.34 2.74 -0.58
H 0.46 4.29 -1.08
H -1.43 2.99 -1.86
H -0.92 0.56 -2.31
H 0.34 0.59 -1.08
H -1.33 0.90 0.68
H -2.62 0.99 -0.53
H -1.64 -1.29 2.19
H -2.12 -3.12 0.64
H 2.56 -2.95 1.79
H 3.29 -1.38 1.37
H 2.76 -2.52 0.10

Rotational constants (GHz): 1.530, 0.715, 0.524

**C=CCCO[SiH2]c1ccc(OC)cc1, C11H16O2Si**

30
C11H16O2Si
C -2.95 -1.55 -2.40
C -1.83 -2.21 -2.12
C -0.60 -2.17 -2.97
C 0.59 -1.59 -2.23
O 0.91 -2.43 -1.13
Si 1.80 -1.91 0.14
C 1.06 -0.38 0.88
C -0.31 -0.31 1.19
C -0.87 0.84 1.73
C -0.07 1.96 1.98
O -0.71 3.03 2.51
C 0.08 4.17 2.78
C 1.29 1.92 1.67
C 1.83 0.76 1.12
H -3.81 -1.60 -1.75
H -3.04 -0.93 -3.28
H -1.77 -2.82 -1.23
H -0.78 -1.56 -3.86
H -0.33 -3.17 -3.30
H 0.36 -0.58 -1.88
H 1.46 -1.53 -2.90
H 1.80 -3.05 1.08
H 3.18 -1.57 -0.26
H -0.95 -1.16 1.01
H -1.92 0.89 1.97
H 0.52 4.57 1.86
H 0.87 3.95 3.50
H -0.60 4.91 3.19
H 1.92 2.77 1.84
H 2.89 0.75 0.88

Rotational constants (GHz): 0.951, 0.307, 0.252

**C=CCO[SiH2]C(C)(C)C, C7H16OSi**

25
C7H16OSi
C 2.22 2.31 -1.74
C 2.12 1.29 -2.58
C 1.32 0.05 -2.31
O 0.67 0.13 -1.06
Si -0.20 -1.12 -0.44
C -0.95 -0.53 1.17
C 0.17 -0.12 2.13
C -1.76 -1.68 1.78
C -1.86 0.66 0.90
H 1.71 2.30 -0.79
H 2.81 3.18 -1.99
H 2.63 1.30 -3.53
H 1.99 -0.82 -2.34
H 0.59 -0.09 -3.11
H -1.26 -1.52 -1.40
H 0.68 -2.29 -0.22
H -0.27 0.23 3.07
H 0.77 0.69 1.72
H 0.83 -0.96 2.36
H -2.21 -1.35 2.72
H -2.57 -2.00 1.12
H -1.13 -2.55 2.00
H -1.31 1.49 0.46
H -2.30 1.01 1.84
H -2.68 0.40 0.23

Rotational constants (GHz): 2.626, 0.686, 0.624